Computed electron affinities of radicals (gas phase, 298.15 K, machine-learned potential, ±2 kJ/mol)

{"radical": "COCC[CH]C(=O)OC", "anion": "COCC[CH-]C(=O)OC", "electron_affinity_kj_per_mol": 162}
{"radical": "O=NOCC(=O)[CH]Br", "anion": "O=NOCC(=O)[CH-]Br", "electron_affinity_kj_per_mol": 242}
{"radical": "[O]B(O)C1(Cl)COCC(OC(F)(F)F)C1", "anion": "[O-]B(O)C1(Cl)COCC(OC(F)(F)F)C1", "electron_affinity_kj_per_mol": 363}